**Computed conformers (isolated molecules, atoms numbered as in the SMILES, hydrogens last, machine-learned potential, ±0.4 kJ/mol)**

CN(c1nc2c(o1)OCCCN2)[C@H]1CC[C@H]2NCCC[C@@H]2C1:

conformer	shape	energy above the lowest (kJ/mol)
1	C1-N2-C3-N4 13°; C1-N2-C13-C14 -52°	0.0
2	C1-N2-C3-N4 159°; C1-N2-C13-C14 -54°	1.3
3	C1-N2-C3-N4 -6°; C1-N2-C13-C14 -50°	1.7
4	C1-N2-C3-N4 -8°; C1-N2-C13-C14 147°	4.6

CN(c1nc2c(o1)OCCCN2)[C@H]1CC[C@@H]2NCCC[C@H]2C1:

conformer	shape	energy above the lowest (kJ/mol)
1	C1-N2-C3-N4 -160°; C1-N2-C13-C14 -64°; N2 on C13 equatorial; N17 on C16 equatorial; C20 on C21 equatorial; C15 on C16 equatorial; C22 on C21 equatorial	0.0
2	C1-N2-C3-N4 -159°; C1-N2-C13-C14 -66°; N2 on C13 equatorial; N17 on C16 equatorial; C20 on C21 equatorial; C15 on C16 equatorial; C22 on C21 equatorial	0.5
3	C1-N2-C3-N4 -10°; C1-N2-C13-C14 143°; N2 on C13 equatorial; N17 on C16 equatorial; C20 on C21 equatorial; C15 on C16 equatorial; C22 on C21 equatorial	4.6
4	C1-N2-C3-N4 4°; C1-N2-C13-C14 -48°; N2 on C13 equatorial; N17 on C16 equatorial; C20 on C21 equatorial; C15 on C16 equatorial; C22 on C21 equatorial	4.9
5	C1-N2-C3-N4 165°; C1-N2-C13-C14 145°; N2 on C13 equatorial; N17 on C16 equatorial; C20 on C21 equatorial; C15 on C16 equatorial; C22 on C21 equatorial	5.4

COC(=O)/C=C/C=C/OC(F)(F)F:

conformer	shape	energy above the lowest (kJ/mol)
1	C1-O2-C3-O4 0°; O2-C3-C5-C6 180°; C5-C6-C7-C8 180°; C7-C8-O9-C10 -179°; C8-O9-C10-F11 -60°	0.0
2	C1-O2-C3-O4 0°; O2-C3-C5-C6 1°; C5-C6-C7-C8 -180°; C7-C8-O9-C10 180°; C8-O9-C10-F11 180°	3.1
3	C1-O2-C3-O4 0°; O2-C3-C5-C6 180°; C5-C6-C7-C8 -180°; C7-C8-O9-C10 0°; C8-O9-C10-F11 -61°	4.9
4	C1-O2-C3-O4 0°; O2-C3-C5-C6 0°; C5-C6-C7-C8 180°; C7-C8-O9-C10 0°; C8-O9-C10-F11 -61°	8.1
5	C1-O2-C3-O4 0°; O2-C3-C5-C6 179°; C5-C6-C7-C8 32°; C7-C8-O9-C10 -173°; C8-O9-C10-F11 -61°	13.2